Bonds broken and formed (calculated, gas phase, 298.15 K, bond dissociation enthalpies in kcal/mol, ±0.5 kcal/mol)

CNC(=O)C(N)C=O + hydrogen peroxide (OO) → NC(O)C=O + CNC(=O)O: ΔH -68.9 kcal/mol
  broken: C-C in CNC(=O)C(N)C=O 66.3, O-O in hydrogen peroxide (OO) 50.1
  formed: C-O in NC(O)C=O 76.1, C-O in CNC(=O)O 109.2